Computed reaction energies (gas phase, 298.15 K, ±0.03 eV):

reaction	ΔH (eV)
COC1CCN(C#N)C(=O)C1 + water, O = COC1CCN(C(N)=O)C(=O)C1	-1.567
O=C(CO)Cc1ccc(Cl)cc1 + hydroxylamine, NO = OCC(Cc1ccc(Cl)cc1)=NO + water, O	-0.422
CCC(C)c1ccc(N)cc1 + chlorine, ClCl = CCC(CCl)c1ccc(N)cc1 + hydrogen chloride, Cl	-1.266